Bond dissociation enthalpy by substituent (computed, gas phase, 298.15 K, ±0.5 kcal/mol):

| substituent | molecule | product | bond dissociation enthalpy (kcal/mol) |
| --- | --- | --- | --- |
| methylsulfonyl | CCCC(O)(C#N)S(C)(=O)=O | CC[CH]C(O)(C#N)S(C)(=O)=O + [H] | 99.8 |
| ethyl | CCCC(O)(C#N)CC | CC[CH]C(O)(C#N)CC + [H] | 100.0 |
| isopropenyl | C=C(C)C(O)(C#N)CCC | C=C(C)C(O)(C#N)[CH]CC + [H] | 100.5 |
| H | CCCC(O)C#N | CC[CH]C(O)C#N + [H] | 101.0 |
| 4-cyanophenyl | CCCC(O)(C#N)c1ccc(C#N)cc1 | CC[CH]C(O)(C#N)c1ccc(C#N)cc1 + [H] | 101.2 |
| 4-pyridyl | CCCC(O)(C#N)c1ccncc1 | CC[CH]C(O)(C#N)c1ccncc1 + [H] | 101.2 |
| methoxycarbonyl | CCCC(O)(C#N)C(=O)OC | CC[CH]C(O)(C#N)C(=O)OC + [H] | 101.5 |
| phenoxy | CCCC(O)(C#N)Oc1ccccc1 | CC[CH]C(O)(C#N)Oc1ccccc1 + [H] | 101.6 |
| propynyl | CC#CC(O)(C#N)CCC | CC#CC(O)(C#N)[CH]CC + [H] | 101.9 |

| substituent | molecule | product | bond dissociation enthalpy (kcal/mol) |
| --- | --- | --- | --- |
| dimethylamino | CN(C)CC(=O)OCP(C)C | CN(C)[CH]C(=O)OCP(C)C + [H] | 81.0 |
| formyl | CP(C)COC(=O)CC=O | CP(C)COC(=O)[CH]C=O + [H] | 92.2 |
| fluoro | CP(C)COC(=O)CF | CP(C)COC(=O)[CH]F + [H] | 93.7 |
| methoxymethyl | COCCC(=O)OCP(C)C | COC[CH]C(=O)OCP(C)C + [H] | 96.7 |
| methylsulfinyl | CP(C)COC(=O)CS(C)=O | CP(C)COC(=O)[CH]S(C)=O + [H] | 97.0 |
| H | CC(=O)OCP(C)C | [CH2]C(=O)OCP(C)C + [H] | 98.4 |

| substituent | molecule | product | bond dissociation enthalpy (kcal/mol) |
| --- | --- | --- | --- |
| fluoro | NC(S)C(=O)NCF | NC(S)[C]=O + [NH]CF | 98.1 |
| nitro | NC(S)C(=O)NC[N+](=O)[O-] | NC(S)[C]=O + [NH]C[N+](=O)[O-] | 98.6 |
| chloro | NC(S)C(=O)NCCl | NC(S)[C]=O + [NH]CCl | 98.8 |
| carbamoyl | NC(=O)CNC(=O)C(N)S | [NH]CC(N)=O + NC(S)[C]=O | 99.0 |
| bromo | NC(S)C(=O)NCBr | NC(S)[C]=O + [NH]CBr | 99.1 |
| cyano | N#CCNC(=O)C(N)S | N#CC[NH] + NC(S)[C]=O | 99.3 |
| ethynyl | C#CCNC(=O)C(N)S | C#CC[NH] + NC(S)[C]=O | 99.5 |
| mercapto | NC(S)C(=O)NCS | NC(S)[C]=O + [NH]CS | 99.5 |
| carboxy | NC(S)C(=O)NCC(=O)O | NC(S)[C]=O + [NH]CC(=O)O | 99.5 |
| H | CNC(=O)C(N)S | C[NH] + NC(S)[C]=O | 99.6 |
| methoxycarbonyl | COC(=O)CNC(=O)C(N)S | COC(=O)C[NH] + NC(S)[C]=O | 99.6 |
| dimethylamino | CN(C)CNC(=O)C(N)S | CN(C)C[NH] + NC(S)[C]=O | 99.6 |
| methyl | CCNC(=O)C(N)S | CC[NH] + NC(S)[C]=O | 99.7 |
| ethyl | CCCNC(=O)C(N)S | CCC[NH] + NC(S)[C]=O | 99.8 |
| hydroxymethyl | NC(S)C(=O)NCCO | NC(S)[C]=O + [NH]CCO | 99.9 |
| vinyl | C=CCNC(=O)C(N)S | C=CC[NH] + NC(S)[C]=O | 99.9 |
| cyclopropyl | NC(S)C(=O)NCC1CC1 | NC(S)[C]=O + [NH]CC1CC1 | 99.9 |
| amino | NCNC(=O)C(N)S | [NH]CN + NC(S)[C]=O | 99.9 |
| aminomethyl | NCCNC(=O)C(N)S | [NH]CCN + NC(S)[C]=O | 99.9 |
| methylthio | CSCNC(=O)C(N)S | CSC[NH] + NC(S)[C]=O | 99.9 |
| isopropyl | CC(C)CNC(=O)C(N)S | CC(C)C[NH] + NC(S)[C]=O | 100.0 |
| tert-butyl | CC(C)(C)CNC(=O)C(N)S | CC(C)(C)C[NH] + NC(S)[C]=O | 100.0 |
| formyl | NC(S)C(=O)NCC=O | NC(S)[C]=O + [NH]CC=O | 100.1 |
| methoxy | COCNC(=O)C(N)S | COC[NH] + NC(S)[C]=O | 100.1 |
| acetyl | CC(=O)CNC(=O)C(N)S | CC(=O)C[NH] + NC(S)[C]=O | 100.1 |
| trifluoromethyl | NC(S)C(=O)NCC(F)(F)F | NC(S)[C]=O + [NH]CC(F)(F)F | 100.2 |
| phenyl | NC(S)C(=O)NCc1ccccc1 | NC(S)[C]=O + [NH]Cc1ccccc1 | 100.2 |
| hydroxy | NC(S)C(=O)NCO | NC(S)[C]=O + [NH]CO | 100.4 |
| 2-thienyl | NC(S)C(=O)NCc1cccs1 | NC(S)[C]=O + [NH]Cc1cccs1 | 100.5 |
| methylsulfonyl | CS(=O)(=O)CNC(=O)C(N)S | CS(=O)(=O)C[NH] + NC(S)[C]=O | 101.0 |
| acetoxy | CC(=O)OCNC(=O)C(N)S | CC(=O)OC[NH] + NC(S)[C]=O | 101.1 |
| acetamido | CC(=O)NCNC(=O)C(N)S | CC(=O)NC[NH] + NC(S)[C]=O | 101.7 |
| benzyl | NC(S)C(=O)NCCc1ccccc1 | NC(S)[C]=O + [NH]CCc1ccccc1 | 101.8 |